Calculated acidities (gas phase, 298.15 K, machine-learned potential, ±1.9 kJ/mol)

NCCC(N)O:

ion formed: atom | deprotonation enthalpy (kJ/mol)
- NCCC(N)[O-]: O | 1536.0
- [NH-]C(O)CCN: N | 1597.3

O=C(O)OCC1CC1:

- O=C([O-])OCC1CC1: O | 1420.2

C=CCC#CCCO:

- C=CCC#CCC[O-]: O | 1558.2

CC(C)CNCCN:

- CC(C)C[N-]CCN: N | 1601.9
- CC(C)CNCC[NH-]: N | 1633.2

C#CCCCN:

- [C-]#CCCCN: C | 1576.4
- C#CCCC[NH-]: N | 1638.0